Computed vibrations of COC/C=N\COc1ccccc1, C10H13NO2 (gas phase, harmonic):

Frequencies (harmonic, cm-1): 24, 45, 82, 113, 120, 141, 201, 242, 253, 299, 362, 418, 426, 440, 500, 521, 560, 621, 705, 744, 768, 786, 820, 839, 907, 965, 980, 998, 1014, 1014, 1041, 1055, 1064, 1090, 1099, 1122, 1171, 1174, 1189, 1197, 1236, 1252, 1271, 1309, 1343, 1360, 1371, 1410, 1428, 1476, 1491, 1495, 1500, 1504, 1518, 1534, 1638, 1651, 1735, 2993, 2998, 3037, 3054, 3058, 3110, 3118, 3144, 3185, 3191, 3203, 3209, 3214
Zero-point energy: 136.0 kcal/mol
Entropy at 298.15 K (vibrations below 60 cm^-1 counted as 60): 463.3 J/(mol K)
Rotational constants (GHz): 1.136, 0.515, 0.428